## Acidities (calculated, gas phase, 298.15 K, from a machine-learned potential, ±0.4 kcal/mol)

### CS(=O)(=O)C(O)Cl

ion formed,atom,deprotonation enthalpy (kcal/mol)
[CH2-]S(=O)(=O)C(O)Cl,C,351.9
CS(=O)(=O)[C-](O)Cl,C,359.5

### CS(=O)C(O)Cl

ion formed,atom,deprotonation enthalpy (kcal/mol)
[CH2-]S(=O)C(O)Cl,C,357.1
CS(=O)[C-](O)Cl,C,364.2